## Calculated bond strengths (isolated molecules, 298.15 K, some bonds left out, ±1.8 kJ/mol)

### BCOC(C)=O

bond	radicals formed	bond dissociation enthalpy (kJ/mol)
C-O	B[CH2] + CC([O])=O	327.9
C-H	B[CH]OC(C)=O + [H]	347.5
C-C	BCO[C]=O + [CH3]	394.0
C-H	BCOC([CH2])=O + [H]	411.9
C-B	[BH2] + [CH2]OC(C)=O	423.5
B-H	[BH]COC(C)=O + [H]	440.0

### C=CCC#CCS

bond	radicals formed	bond dissociation enthalpy (kJ/mol)
C-S	[CH2]C#CCC=C + [SH]	258.7
C-H	C=C[CH]C#CCS + [H]	329.6
C-H	C=CCC#C[CH]S + [H]	350.1
S-H	C=CCC#CC[S] + [H]	366.4
C-C	[CH]=C + [CH2]C#CCS	372.5
C-H	C=[C]CC#CCS + [H]	456.5
C-C	[CH2]C=C + [C]#CCS	461.9
C-H	[CH]=CCC#CCS + [H]	468.4
C-C	[C]#CCC=C + [CH2]S	488.7

### O=CCC(=O)NCCO

bond	radicals formed	bond dissociation enthalpy (kJ/mol)
C-C	[CH]=O + [CH2]C(=O)NCCO	337.1
C-C	[CH2]NC(=O)CC=O + [CH2]O	343.4
C-C	[CH2]C=O + O=[C]NCCO	343.7
C-H	O=C[CH]C(=O)NCCO + [H]	377.7
C-H	O=[C]CC(=O)NCCO + [H]	379.2
C-H	O=CCC(=O)NC[CH]O + [H]	387.9
C-H	O=CCC(=O)N[CH]CO + [H]	394.9
C-O	[CH2]CNC(=O)CC=O + [OH]	406.2
C-N	O=[C]CC=O + [NH]CCO	417.2
C-N	[NH]C(=O)CC=O + [CH2]CO	421.1
O-H	[O]CCNC(=O)CC=O + [H]	445.1
N-H	O=CCC(=O)[N]CCO + [H]	457.0

### O=C(F)CCO

bond	radicals formed	bond dissociation enthalpy (kJ/mol)
C-C	[CH2]C(=O)F + [CH2]O	353.7
C-O	[CH2]CC(=O)F + [OH]	400.2
C-H	O=C(F)C[CH]O + [H]	401.0
C-H	O=C(F)[CH]CO + [H]	402.9
C-C	O=[C]F + [CH2]CO	411.6
O-H	[O]CCC(=O)F + [H]	449.4
C-F	O=[C]CCO + [F]	510.5

### SN1CCC(Br)C1

bond	radicals formed	bond dissociation enthalpy (kJ/mol)
N-S	[SH] + BrC1CC[N]C1	244.7
C-Br	SN1C[CH]CC1 + [Br]	284.6
S-H	[S]N1CCC(Br)C1 + [H]	285.8
C-H	SN1[CH]C(Br)CC1 + [H]	354.5
C-H	SN1[CH]CC(Br)C1 + [H]	385.0
C-H	SN1C[CH]C(Br)C1 + [H]	398.8
C-H	SN1CC[C](Br)C1 + [H]	402.5

### CC(C)C(Cl)CC#N

bond	radicals formed	bond dissociation enthalpy (kJ/mol)
C-C	CC(C)[CH]Cl + [CH2]C#N	337.1
C-Cl	CC(C)[CH]CC#N + [Cl]	356.0
C-C	[CH3] + C[CH]C(Cl)CC#N	365.9
C-C	C[CH]C + N#CC[CH]Cl	369.6
C-H	CC(C)C(Cl)[CH]C#N + [H]	392.9
C-H	C[C](C)C(Cl)CC#N + [H]	398.4
C-H	CC(C)[C](Cl)CC#N + [H]	406.7
C-H	[CH2]C(C)C(Cl)CC#N + [H]	426.2
C-C	[CH2]C(Cl)C(C)C + [C]#N	501.5

### N#CCC#CCN

bond	radicals formed	bond dissociation enthalpy (kJ/mol)
C-N	[CH2]C#CCC#N + [NH2]	310.4
C-H	N#CCC#C[CH]N + [H]	341.4
C-H	N#C[CH]C#CCN + [H]	347.8
N-H	N#CCC#CC[NH] + [H]	425.4
C-C	[C]#N + [CH2]C#CCN	441.2
C-C	[CH2]C#N + [C]#CCN	475.0
C-C	[C]#CCC#N + [CH2]N	494.0

### C=C(C)C(N)C(=O)O

bond	radicals formed	bond dissociation enthalpy (kJ/mol)
C-N	C=C(C)[CH]C(=O)O + [NH2]	289.3
C-C	C=C(C)[CH]N + O=[C]O	301.3
C-H	C=C(C)[C](N)C(=O)O + [H]	308.5
C-C	C=[C]C + N[CH]C(=O)O	326.3
C-H	[CH2]C(=C)C(N)C(=O)O + [H]	374.2
C-C	C=[C]C(N)C(=O)O + [CH3]	425.8
N-H	C=C(C)C([NH])C(=O)O + [H]	427.5
C-O	C=C(C)C(N)[C]=O + [OH]	455.1
C-H	[CH]=C(C)C(N)C(=O)O + [H]	466.5